(NaCl)9 clusters by shape (from a machine-learned potential, ±1.7 kJ/mol), calculated

| shape | neighbours per atom | length × width × height (Å) | energy above the lowest of the shapes tried (kJ/mol) |
| --- | --- | --- | --- |
| block of 2 × 3 × 3 atoms | 3.7 | 5.6 × 5.6 × 3.0 | 0 |
| stack of 3 rings of 6 atoms | 3.3 | 5.5 × 5.4 × 4.9 | 22 |

Lowest (Å):
18
Na9Cl9
Na      0.224      0.162      0.141
Cl     -0.158     -0.054      2.721
Na      0.223      0.150      5.302
Cl     -0.158      2.742     -0.062
Na     -0.079      2.737      2.729
Cl     -0.160      2.730      5.519
Na      0.222      5.323      0.153
Cl     -0.159      5.527      2.734
Na      0.221      5.311      5.315
Cl      2.794      0.072      0.052
Na      2.656      0.059      2.722
Cl      2.792      0.058      5.393
Na      2.657      2.742      0.053
Cl      2.673      2.735      2.728
Na      2.657      2.731      5.404
Cl      2.791      5.414      0.064
Na      2.655      5.411      2.735
Cl      2.789      5.403      5.407